## Bond dissociation enthalpies of CC(CCO)C(N)=O, computed (gas phase, 298.15 K, ±0.02 eV)

bond: radicals formed | bond dissociation enthalpy (eV)
C-C: [CH3] + NC(=O)[CH]CCO | 3.600
C-C: C[CH]C(N)=O + [CH2]CO | 3.669
C-C: C[CH]CCO + N[C]=O | 3.796
C-C: [CH2]C(C)C(N)=O + [CH2]O | 3.864
C-H: C[C](CCO)C(N)=O + [H] | 3.950
C-H: CC(C[CH]O)C(N)=O + [H] | 4.012
C-O: [CH2]CC(C)C(N)=O + [OH] | 4.170
C-H: CC([CH]CO)C(N)=O + [H] | 4.331
C-N: CC([C]=O)CCO + [NH2] | 4.334
C-H: [CH2]C(CCO)C(N)=O + [H] | 4.380
O-H: CC(CC[O])C(N)=O + [H] | 4.582
N-H: CC(CCO)C([NH])=O + [H] | 4.885